# Geometry and vibrations of Fc1cc(Cc2ccccc2)on1, C10H8FNO, calculated (gas phase, Å, at the energy minimum)

Vibrational wavenumbers, cm⁻¹: 22, 33, 59, 171, 203, 286, 329, 381, 410, 445, 489, 586, 619, 629, 648, 694, 711, 738, 794, 794, 837, 860, 932, 942, 963, 989, 1007, 1008, 1020, 1050, 1054, 1102, 1151, 1173, 1200, 1202, 1225, 1249, 1333, 1363, 1374, 1480, 1489, 1500, 1536, 1559, 1635, 1655, 1661, 3050, 3093, 3174, 3175, 3190, 3199, 3211, 3296
Zero-point energy: 4.338 eV
Entropy at 298.15 K (vibrations below 60 cm^-1 counted as 60): 424.9 J/(mol K)
Rotational constants (GHz): 1.856, 0.414, 0.385

21
Fc1cc(Cc2ccccc2)on1
C -1.93 -0.09 0.06
C 1.05 -0.71 -1.13
H 0.50 -0.98 -2.02
H 3.01 0.27 2.05
H 4.09 0.44 -0.17
C 2.36 -0.26 -1.23
H -1.24 -1.99 -0.53
C 2.46 -0.00 1.16
H 2.83 -0.19 -2.21
F -3.42 2.98 -0.39
H 0.68 -0.52 2.23
C 0.43 -0.81 0.12
N -3.98 0.81 -0.06
O -3.25 -0.37 0.11
H -0.82 1.78 -0.24
C 1.15 -0.45 1.26
C -3.07 1.72 -0.20
C 3.07 0.09 -0.09
C -1.00 -1.24 0.23
H -1.19 -1.70 1.20
C -1.74 1.24 -0.15